One bond to hydrogen stretched or pressed: computed positions (Å) and forces (kJ/mol/Å, ±0.9); atoms in the order of the SMILES, hydrogens last

molecule                                  bond     relaxed length (Å)  length (Å)  force on H, away from its neighbour (kJ/mol/Å)  energy above the relaxed shape (kJ/mol)
O=C(NCCl)Nc1ccc(C(F)(F)F)cc1              C9–H22   1.080               0.950       648.5                                           37.0
CP(C)C/C(O)=C\Br                          O6–H17   0.964               0.849       841.6                                           42.4
N#CC/C(O)=C\C(=O)Cc1ccc([N+](=O)[O-])cc1  C12–H26  1.078               0.949       658.9                                           37.6
O[C@@H]1CCC=C[C@@H]1C(F)F                 C3–H13   1.092               1.311       -372.0                                          49.8

O=C(NCCl)Nc1ccc(C(F)(F)F)cc1

{"atoms": ["O", "C", "N", "C", "Cl", "N", "C", "C", "C", "C", "C", "F", "F", "F", "C", "C", "H", "H", "H", "H", "H", "H", "H", "H"],
 "positions": [[2.614, 0.126, 0.233], [2.012, -0.694, 0.888], [2.658, -1.569, 1.756], [3.995, -1.274, 2.121], [4.106, -0.074, 3.468], [0.655, -0.902, 0.837], [-0.286, -0.229, 0.045], [-1.619, -0.63, 0.178], [-2.615, -0.018, -0.56], [-2.289, 1.008, -1.443], [-3.363, 1.635, -2.275], [-4.518, 1.731, -1.606], [-3.033, 2.864, -2.682], [-3.62, 0.917, -3.38], [-0.966, 1.405, -1.578], [0.042, 0.797, -0.84], [2.101, -2.0, 2.475], [4.506, -0.834, 1.275], [4.498, -2.164, 2.477], [0.287, -1.655, 1.39], [-1.875, -1.423, 0.868], [-3.519, -0.292, -0.458], [-0.713, 2.203, -2.26], [1.065, 1.112, -0.943]],
 "forces": [[0.8, 0.4, -1.4], [-2.7, 1.2, 0.0], [-0.4, -1.0, 1.4], [-0.5, -2.0, 1.5], [0.5, 0.4, 0.3], [4.5, 1.6, -0.3], [1.3, -3.4, 1.9], [7.7, 5.9, -4.1], [596.6, 185.9, -70.9], [11.4, -2.4, 2.6], [6.2, 1.6, 1.7], [-2.6, -1.8, 1.9], [-0.5, -0.4, -0.5], [-1.2, -0.7, -1.7], [-4.2, 3.7, -3.1], [-1.6, -1.2, 1.6], [0.0, 0.0, -0.6], [0.9, 0.7, -1.6], [-0.5, 1.0, -0.3], [-1.6, -1.1, 0.7], [-0.9, -0.8, 1.0], [-616.6, -188.4, 70.1], [1.2, 0.5, -0.3], [2.4, 0.4, 0.0]]}

CP(C)C/C(O)=C\Br

{"atoms": ["C", "P", "C", "C", "C", "O", "C", "Br", "H", "H", "H", "H", "H", "H", "H", "H", "H", "H"],
 "positions": [[-1.719, 0.583, -0.386], [-0.426, 0.733, 0.902], [-1.124, -0.346, 2.207], [0.822, -0.447, 0.201], [1.567, 0.191, -0.921], [2.265, 1.326, -0.606], [1.636, -0.231, -2.185], [0.829, -1.817, -2.792], [-2.006, -0.458, -0.546], [-1.34, 0.991, -1.322], [-2.595, 1.158, -0.093], [-0.386, -0.495, 2.993], [-1.993, 0.139, 2.65], [-1.424, -1.316, 1.808], [0.343, -1.37, -0.125], [1.526, -0.684, 1.002], [1.886, 1.69, 0.061], [2.188, 0.308, -2.938]],
 "forces": [[0.8, -3.3, 0.2], [-2.2, 4.1, 1.9], [-2.7, -2.2, -1.8], [0.9, 2.9, 1.5], [8.2, -7.9, -16.9], [355.1, -368.6, -652.2], [-1.2, -0.9, 2.4], [-0.5, 1.4, 0.4], [-0.3, 0.6, -0.3], [-0.3, 0.4, -0.4], [-0.5, 0.7, 0.0], [1.2, -0.1, 1.2], [0.6, -0.4, -0.8], [0.0, 0.4, 1.0], [0.9, 0.9, -0.9], [0.7, -0.1, 0.9], [-361.2, 372.4, 662.9], [0.2, -0.4, 1.0]]}

N#CC/C(O)=C\C(=O)Cc1ccc([N+](=O)[O-])cc1

{"atoms": ["N", "C", "C", "C", "O", "C", "C", "O", "C", "C", "C", "C", "C", "N", "O", "O", "C", "C", "H", "H", "H", "H", "H", "H", "H", "H", "H", "H"],
 "positions": [[4.24, 1.625, -3.99], [3.823, 1.339, -2.95], [3.183, 1.058, -1.669], [1.841, 1.753, -1.563], [1.434, 2.513, -2.591], [1.038, 1.65, -0.486], [1.375, 0.866, 0.696], [2.409, 0.226, 0.821], [0.323, 0.843, 1.795], [-0.76, -0.141, 1.432], [-2.043, 0.286, 1.098], [-3.029, -0.628, 0.744], [-2.703, -1.973, 0.725], [-3.738, -2.946, 0.357], [-4.849, -2.516, 0.084], [-3.424, -4.127, 0.345], [-1.435, -2.433, 1.046], [-0.464, -1.507, 1.397], [3.829, 1.374, -0.852], [3.054, -0.016, -1.544], [2.083, 2.507, -3.306], [0.097, 2.181, -0.51], [-0.105, 1.836, 1.927], [0.82, 0.54, 2.715], [-2.282, 1.34, 1.126], [-3.909, -0.353, 0.52], [-1.226, -3.49, 1.018], [0.534, -1.841, 1.645]],
 "forces": [[2.0, 1.2, -4.3], [-1.5, -0.6, 4.2], [-1.0, -1.8, -1.3], [-1.0, 1.2, 0.2], [-0.2, -1.2, 1.0], [0.5, -0.3, -0.9], [-0.4, 1.3, 2.6], [0.1, -0.3, -0.5], [2.0, -2.3, 0.0], [3.6, 1.7, 1.0], [2.6, -8.0, 1.8], [591.7, -188.4, 149.9], [9.4, -2.1, 3.4], [6.6, -1.7, 0.9], [-1.8, 5.7, 0.0], [-1.0, -0.5, -0.2], [3.3, -2.5, -0.2], [-3.1, -0.8, -0.8], [0.6, -0.3, 0.5], [0.1, 1.6, 0.4], [0.5, 0.0, -0.9], [0.1, 0.2, -0.4], [-0.9, 1.2, 0.3], [-0.6, 0.6, -1.2], [-0.8, 1.1, -0.6], [-610.1, 194.7, -155.1], [-0.4, 0.1, 0.1], [-0.2, 0.4, 0.1]]}

O[C@@H]1CCC=C[C@@H]1C(F)F

{"atoms": ["O", "C", "C", "C", "C", "C", "C", "C", "F", "F", "H", "H", "H", "H", "H", "H", "H", "H", "H", "H"],
 "positions": [[-1.399, 0.426, 1.191], [-0.256, 0.953, 0.526], [-0.577, 1.339, -0.911], [-1.061, 0.13, -1.707], [-0.261, -1.104, -1.407], [0.62, -1.191, -0.407], [0.899, -0.05, 0.535], [1.17, -0.548, 1.936], [2.22, -1.417, 1.922], [1.534, 0.495, 2.727], [-1.676, -0.365, 0.719], [0.022, 1.831, 1.103], [0.511, 1.823, -1.459], [-1.329, 2.126, -0.917], [-2.118, -0.064, -1.498], [-1.015, 0.343, -2.776], [-0.416, -1.966, -2.044], [1.176, -2.107, -0.257], [1.815, 0.465, 0.229], [0.324, -1.045, 2.403]],
 "forces": [[-2.9, 2.2, -7.7], [23.7, 8.1, -5.4], [258.1, 111.4, -133.1], [18.3, 6.0, -9.0], [-0.2, -0.3, 0.3], [0.7, 0.4, 0.2], [1.8, -2.4, 3.4], [-1.0, -0.6, -2.2], [0.1, 0.1, 0.1], [0.3, 1.0, 0.6], [-0.1, -1.7, 1.3], [-0.1, 0.1, -0.5], [-308.4, -135.6, 157.7], [14.4, 9.1, -8.9], [-1.0, 3.4, 2.7], [-1.1, -0.4, 0.6], [-0.9, -0.3, -0.2], [0.2, 0.1, -0.1], [-0.9, 0.6, -0.8], [-1.0, -1.1, 0.8]]}